Calculated reaction energies (gas phase, 298.15 K, ±3 kJ/mol)

| reaction | type | reaction enthalpy (kJ/mol) |
| --- | --- | --- |
| COCNC(=O)COC + C → COC + COCNC(C)=O | exchange of groups with methane | 23.6 |
| COCNC(=O)COC + ClCl → COCNC(=O)C(Cl)OC + Cl | chlorination of a saturated carbon | -127.3 |
| COCNC(=O)COC + C → CCOC + COCNC=O | exchange of groups with methane | 43.0 |
| COCNC(=O)COC + O → COCC(=O)O + COCN | hydrolysis of the C(=O)-N bond | 32.2 |